Calculated electron affinities of radicals (gas phase, 298.15 K, machine-learned potential, ±2 kJ/mol)

| radical | anion | electron affinity (kJ/mol) |
| --- | --- | --- |
| CSCC([NH])CN(C)C | CSCC([NH-])CN(C)C | 111 |
| [O]N=Cc1cccs1 | [O-]N=Cc1cccs1 | 205 |